Bond strengths, calculated (gas phase, 298.15 K, machine-learned potential, ±0.6 kcal/mol)

**c1ccc(-c2c[nH]c3ccccc23)cc1**

bond,radicals formed,bond dissociation enthalpy (kcal/mol)
C-C,[c]1ccccc1 + [c]1c[nH]c2ccccc12,125.4
C-H,[c]1[nH]c2ccccc2c1-c1ccccc1 + [H],119.2
C-H,[c]1cccc2c(-c3ccccc3)c[nH]c12 + [H],113.4
C-H,[c]1ccc2[nH]cc(-c3ccccc3)c2c1 + [H],113.0
C-H,[c]1ccc2c(-c3ccccc3)c[nH]c2c1 + [H],113.0
C-H,[c]1ccc(-c2c[nH]c3ccccc23)cc1 + [H],112.9
C-H,[c]1cccc2[nH]cc(-c3ccccc3)c12 + [H],112.5
C-H,[c]1cccc(-c2c[nH]c3ccccc23)c1 + [H],112.4
C-H,[c]1ccccc1-c1c[nH]c2ccccc12 + [H],112.2
N-H,C1=C(c2ccccc2)c2ccccc2[N]1 + [H],87.7

**c1ccc(Cc2c[nH]c3ccccc23)cc1**

bond,radicals formed,bond dissociation enthalpy (kcal/mol)
C-H,[c]1[nH]c2ccccc2c1Cc1ccccc1 + [H],119.2
C-H,[c]1cccc2c(Cc3ccccc3)c[nH]c12 + [H],113.3
C-H,[c]1ccc2[nH]cc(Cc3ccccc3)c2c1 + [H],113.0
C-H,[c]1cccc2[nH]cc(Cc3ccccc3)c12 + [H],112.9
C-H,[c]1ccc2c(Cc3ccccc3)c[nH]c2c1 + [H],112.9
C-H,[c]1ccc(Cc2c[nH]c3ccccc23)cc1 + [H],112.8
C-H,[c]1ccccc1Cc1c[nH]c2ccccc12 + [H],112.8
C-H,[c]1cccc(Cc2c[nH]c3ccccc23)c1 + [H],112.4
C-C,[CH2]c1ccccc1 + [c]1c[nH]c2ccccc12,98.5
C-C,[c]1ccccc1 + [CH2]c1c[nH]c2ccccc12,90.6
N-H,C1=C(Cc2ccccc2)c2ccccc2[N]1 + [H],90.4
C-H,[CH](c1ccccc1)c1c[nH]c2ccccc12 + [H],81.4

**c1ccc(Oc2c[nH]c3ccccc23)cc1**

bond,radicals formed,bond dissociation enthalpy (kcal/mol)
C-H,[c]1[nH]c2ccccc2c1Oc1ccccc1 + [H],118.2
C-H,[c]1ccccc1Oc1c[nH]c2ccccc12 + [H],114.3
C-H,[c]1cccc2[nH]cc(Oc3ccccc3)c12 + [H],113.9
C-H,[c]1ccc(Oc2c[nH]c3ccccc23)cc1 + [H],113.6
C-H,[c]1cccc2c(Oc3ccccc3)c[nH]c12 + [H],113.5
C-H,[c]1ccc2[nH]cc(Oc3ccccc3)c2c1 + [H],113.2
C-H,[c]1ccc2c(Oc3ccccc3)c[nH]c2c1 + [H],113.0
C-H,[c]1cccc(Oc2c[nH]c3ccccc23)c1 + [H],112.4
N-H,C1=C(Oc2ccccc2)c2ccccc2[N]1 + [H],86.0
C-O,[O]c1ccccc1 + [c]1c[nH]c2ccccc12,84.9
C-O,[c]1ccccc1 + [O]c1c[nH]c2ccccc12,70.8

**c1ccc2[nH]ccc2c1**

bond,radicals formed,bond dissociation enthalpy (kcal/mol)
C-H,[c]1c[nH]c2ccccc12 + [H],119.8
C-H,[c]1cc2ccccc2[nH]1 + [H],119.1
C-H,[c]1cccc2cc[nH]c12 + [H],113.4
C-H,[c]1ccc2[nH]ccc2c1 + [H],113.0
C-H,[c]1cccc2[nH]ccc12 + [H],113.0
C-H,[c]1ccc2cc[nH]c2c1 + [H],112.9
N-H,C1=Cc2ccccc2[N]1 + [H],92.3